**Reaction energies, computed (isolated molecules, 298.15 K, machine-learned potential, ±0.03 eV)**

{"reaction": "N#CC1C=CNC=C1 + hydrogen chloride (Cl) ⇌ N#CC1C=CNC(Cl)C1", "type": "addition of hydrogen chloride to the C=C bond", "delta_h_ev": -0.611, "gibbs_energy_of_reaction_ev": -0.105}
{"reaction": "N#CC1C=CNC=C1 + chlorine (ClCl) ⇌ N#CC1(Cl)C=CNC=C1 + hydrogen chloride (Cl)", "type": "chlorination of a saturated carbon", "delta_h_ev": -1.341, "gibbs_energy_of_reaction_ev": -1.293}